Electron affinities of radicals, calculated (gas phase, 298.15 K, ±0.5 kcal/mol):

radical,anion,electron affinity (kcal/mol)
N#C[CH]C#CCCCl,N#C[CH-]C#CCCCl,51.0